Geometry and vibrations (calculated, gas phase, Å, at the energy minimum):

CC(=O)N[C@@]12NCOCC[C@@]13C[C@H](Br)[C@@H]3SCS2, C11H17BrN2O2S2

35
C11H17BrN2O2S2
H -0.00 2.16 2.01
S -2.15 -0.95 1.03
C 0.10 2.51 -0.80
H 2.21 -2.27 1.67
C -1.03 1.59 -0.35
H 2.21 -0.76 0.73
S -2.57 2.04 0.43
C -0.44 -0.78 0.29
H 1.48 1.17 3.57
H -3.34 0.13 -0.81
H 0.20 -2.63 0.87
H 1.30 0.78 -1.35
H -0.67 0.62 2.49
C 0.49 -1.65 -1.87
O 1.66 -1.54 -1.54
N -0.55 -1.21 -1.11
C 1.68 -1.33 1.50
H 0.20 -1.49 -3.97
H -1.30 1.04 -1.26
C 1.47 0.75 2.56
H 2.00 1.64 0.02
C -0.03 0.70 0.44
C 0.13 1.09 1.92
H 0.78 -3.07 -3.43
C 0.09 -2.25 -3.20
H -1.47 -1.52 -1.39
H -0.93 -2.62 -3.22
H -4.14 0.26 0.76
O 1.71 -0.64 2.73
N 0.34 -1.66 1.09
H 2.29 1.20 2.00
C -3.18 0.34 0.25
Br 0.35 4.14 0.23
C 1.07 1.36 -0.46
H 0.05 2.85 -1.83

Harmonic vibrations (cm^-1): 38, 59, 76, 84, 93, 107, 122, 142, 166, 186, 217, 251, 268, 277, 292, 304, 333, 352, 367, 382, 391, 421, 451, 466, 504, 510, 551, 561, 594, 617, 636, 664, 711, 744, 746, 797, 821, 840, 850, 909, 941, 956, 973, 990, 1010, 1017, 1049, 1058, 1069, 1080, 1089, 1122, 1145, 1154, 1165, 1175, 1191, 1220, 1232, 1239, 1254, 1264, 1276, 1298, 1306, 1325, 1345, 1357, 1383, 1405, 1407, 1429, 1436, 1472, 1474, 1476, 1489, 1496, 1507, 1511, 1519, 1748, 3004, 3034, 3044, 3045, 3054, 3073, 3103, 3106, 3122, 3123, 3131, 3132, 3143, 3161, 3165, 3617, 3619
Zero-point energy: 7.664 eV
Entropy at 298.15 K (vibrations below 60 cm^-1 counted as 60): 573.2 J/(mol K)
Rotational constants (GHz): 0.380, 0.221, 0.208

O=C(c1nc2ncncc2[nH]1)c1ccc(/N=C/[C@@H]2CO2)o1, C13H9N5O3

30
C13H9N5O3
H 1.44 -5.43 -4.99
N 1.73 -3.24 -1.15
C 0.94 -3.61 -2.08
H 2.11 -5.37 -2.56
N -1.94 5.50 3.06
H -0.51 5.66 4.53
C -2.39 4.79 2.03
C 2.10 -1.57 0.63
C -1.72 3.64 1.67
O 0.35 -1.36 -0.75
H 2.99 -1.97 1.08
H -3.28 5.15 1.52
C -0.75 0.63 -0.03
C -0.58 3.26 2.40
C 0.33 -0.32 0.13
H -2.55 2.57 -0.02
C -0.84 5.05 3.70
O -1.61 0.53 -0.90
H 0.02 -3.08 -2.33
C -0.84 1.79 0.89
C 1.26 -4.79 -2.89
N -0.04 2.10 1.89
H 1.59 0.29 1.79
C 1.38 -0.40 1.00
O 0.13 -5.55 -3.32
N -0.12 3.97 3.43
C 0.86 -4.83 -4.30
C 1.43 -2.11 -0.43
H 0.35 -3.98 -4.73
N -1.86 2.67 0.70

Harmonic vibrations (cm^-1): 19, 39, 46, 57, 90, 91, 111, 141, 171, 193, 226, 242, 295, 339, 355, 362, 390, 431, 455, 487, 544, 564, 587, 606, 626, 638, 670, 671, 701, 749, 795, 817, 819, 833, 854, 880, 889, 925, 926, 928, 932, 983, 990, 992, 997, 1040, 1064, 1098, 1125, 1160, 1167, 1183, 1211, 1225, 1237, 1250, 1261, 1278, 1319, 1335, 1347, 1376, 1411, 1422, 1430, 1458, 1499, 1524, 1536, 1559, 1604, 1618, 1651, 1676, 1692, 3094, 3114, 3177, 3177, 3201, 3213, 3274, 3285, 3643
Zero-point energy: 5.851 eV
Entropy at 298.15 K (vibrations below 60 cm^-1 counted as 60): 552.5 J/(mol K)
Rotational constants (GHz): 1.263, 0.105, 0.098

O=C(c1nc2ncncc2[nH]1)c1ccc(/N=C\[C@@H]2CO2)o1, C13H9N5O3

30
C13H9N5O3
N -4.44 0.29 2.15
C -4.12 -0.85 1.56
H -0.10 2.78 0.70
C -0.00 -2.28 -0.75
C 2.80 -0.22 -1.52
N -0.79 -0.18 0.42
H 1.61 1.02 0.74
N 3.36 1.03 -1.52
N -2.18 -1.94 0.29
C 2.31 -2.38 -1.82
O 1.96 3.08 1.16
H 3.42 2.94 -0.88
C 3.30 -1.39 -2.04
C -2.86 -0.97 0.97
C 1.27 -1.75 -1.20
C -3.52 1.28 2.15
O 1.56 -0.43 -1.01
H -3.82 2.20 2.65
H 0.88 3.75 -0.53
H 2.34 -3.42 -2.09
C 0.86 3.01 0.26
C -1.98 0.12 1.04
H 4.26 -1.50 -2.52
O -0.33 -3.44 -0.96
N -2.30 1.27 1.63
C -0.96 -1.41 -0.01
H -4.86 -1.64 1.55
C 2.93 1.97 -0.76
H -2.44 -2.88 0.05
C 1.88 1.95 0.28

Harmonic vibrations (cm^-1): 32, 33, 54, 55, 66, 108, 114, 144, 194, 220, 244, 286, 296, 307, 323, 372, 382, 431, 476, 526, 564, 577, 606, 622, 626, 634, 665, 671, 715, 732, 790, 816, 820, 827, 860, 881, 890, 898, 911, 925, 927, 977, 986, 990, 991, 1035, 1057, 1078, 1125, 1152, 1163, 1180, 1186, 1226, 1233, 1242, 1278, 1283, 1312, 1345, 1359, 1376, 1408, 1422, 1431, 1452, 1498, 1517, 1530, 1554, 1604, 1612, 1649, 1674, 1685, 3105, 3129, 3178, 3201, 3209, 3219, 3269, 3282, 3641
Zero-point energy: 5.856 eV
Entropy at 298.15 K (vibrations below 60 cm^-1 counted as 60): 548.5 J/(mol K)
Rotational constants (GHz): 0.467, 0.241, 0.161

CC(C)(C)/C=C\C(=O)OCC(F)(F)F, C9H13F3O2

27
C9H13F3O2
C -2.32 2.18 -1.29
H -0.04 -1.86 1.93
H 3.39 -0.03 0.53
O -0.03 1.04 -1.00
O -2.16 1.17 -0.32
H 2.33 -2.09 2.49
H -1.79 -0.53 1.29
H -2.12 1.81 -2.29
H 2.34 0.35 1.90
C 2.35 0.08 0.84
F -4.61 1.65 -1.48
H 1.18 -0.88 -1.48
C -0.90 0.65 -0.27
C 1.61 -1.24 0.62
F -4.06 3.13 -0.01
H 1.90 0.88 0.27
H -1.67 3.03 -1.09
H 1.13 -2.59 -1.01
C 0.19 -1.16 1.13
C -3.75 2.64 -1.21
H 1.83 -3.30 1.30
C 2.32 -2.33 1.43
C -0.85 -0.39 0.77
C 1.64 -1.64 -0.86
H 2.68 -1.76 -1.18
F -3.96 3.60 -2.12
H 3.36 -2.43 1.10

Harmonic vibrations (cm^-1): 15, 36, 55, 75, 113, 135, 165, 218, 225, 253, 258, 272, 288, 301, 362, 370, 373, 400, 436, 467, 541, 557, 616, 660, 714, 718, 811, 833, 866, 916, 951, 956, 969, 982, 994, 1012, 1063, 1064, 1090, 1202, 1205, 1213, 1240, 1249, 1265, 1314, 1319, 1328, 1398, 1400, 1425, 1450, 1465, 1485, 1494, 1499, 1500, 1509, 1517, 1532, 1682, 1784, 3026, 3034, 3036, 3087, 3100, 3103, 3104, 3114, 3130, 3146, 3154, 3156, 3198
Zero-point energy: 5.827 eV
Entropy at 298.15 K (vibrations below 60 cm^-1 counted as 60): 511.3 J/(mol K)
Rotational constants (GHz): 2.029, 0.240, 0.235

COC(=O)[C@H]1C=C[C@H](C#N)C=C1, C9H9NO2

21
C9H9NO2
C -1.38 0.10 -1.81
C 0.63 -0.18 -0.36
C -0.24 -1.00 0.55
H 3.24 0.90 2.98
H -2.10 -1.86 0.99
O 1.21 2.12 0.17
O 2.04 0.45 1.43
H -3.10 -0.14 -0.59
N -3.26 -2.75 -2.28
H 3.38 2.03 1.60
C 1.30 0.94 0.42
C 2.70 1.45 2.22
H 0.22 -1.39 1.45
H -1.84 0.51 -2.69
C -1.52 -1.25 0.30
C -2.25 -0.74 -0.92
H 1.45 -0.82 -0.70
H 0.46 1.01 -2.21
C -2.82 -1.87 -1.68
C -0.10 0.36 -1.54
H 1.97 2.12 2.67

Harmonic vibrations (cm^-1): 28, 36, 93, 114, 149, 165, 196, 280, 307, 368, 397, 426, 479, 553, 582, 610, 638, 704, 756, 806, 878, 922, 933, 956, 989, 1000, 1022, 1037, 1066, 1124, 1185, 1186, 1215, 1227, 1233, 1302, 1315, 1337, 1360, 1403, 1444, 1479, 1497, 1509, 1695, 1742, 1799, 2289, 3005, 3018, 3068, 3152, 3181, 3182, 3184, 3201, 3202
Zero-point energy: 4.465 eV
Entropy at 298.15 K (vibrations below 60 cm^-1 counted as 60): 441.3 J/(mol K)
Rotational constants (GHz): 2.918, 0.467, 0.426

N#C[C@@](O)(COC(F)(F)F)Cc1ccccc1, C11H10F3NO2

27
C11H10F3NO2
C -0.24 -2.32 0.26
C -0.26 1.50 -0.28
C -0.68 3.58 0.73
F 0.52 4.06 0.37
H 2.05 -3.21 2.59
H -0.27 -3.70 1.90
H 3.39 -1.55 1.33
C 0.32 -2.97 1.35
C -2.22 0.05 -0.52
C 0.50 -1.37 -0.45
H 0.67 1.81 -0.76
H -0.70 -1.29 -2.23
F -1.54 4.57 0.74
H -1.85 1.99 -2.18
C -0.10 -0.63 -1.61
H 0.68 -0.20 -2.24
C -1.00 0.55 -1.21
O -1.35 1.20 -2.41
H 2.41 -0.39 -0.61
C 1.81 -1.11 -0.05
O -1.12 2.64 -0.12
H -1.26 -2.54 -0.04
N -3.17 -0.35 -0.00
C 1.62 -2.70 1.75
H -0.06 1.04 0.68
F -0.55 3.11 1.97
C 2.37 -1.77 1.04

Harmonic vibrations (cm^-1): 14, 31, 44, 49, 88, 110, 132, 171, 180, 218, 250, 317, 335, 377, 398, 413, 423, 442, 467, 489, 570, 597, 618, 626, 629, 660, 686, 715, 752, 775, 844, 863, 902, 906, 938, 970, 992, 1011, 1019, 1051, 1075, 1092, 1109, 1126, 1169, 1176, 1204, 1206, 1234, 1258, 1272, 1310, 1317, 1341, 1356, 1369, 1378, 1434, 1489, 1494, 1508, 1536, 1633, 1655, 2287, 3064, 3071, 3119, 3142, 3168, 3184, 3192, 3201, 3211, 3799
Zero-point energy: 5.409 eV
Entropy at 298.15 K (vibrations below 60 cm^-1 counted as 60): 526.9 J/(mol K)
Rotational constants (GHz): 0.707, 0.285, 0.249